Computed geometry and vibrations (isolated molecules, Å, at the energy minimum):

COC(=O)[C@@H](CCl)OC(C)=O, C6H9ClO4:

Harmonic vibrations (cm^-1): 31, 60, 76, 85, 95, 108, 152, 185, 198, 226, 281, 337, 362, 413, 514, 603, 662, 690, 739, 833, 847, 944, 962, 1004, 1037, 1074, 1092, 1149, 1186, 1215, 1230, 1250, 1269, 1308, 1361, 1397, 1417, 1480, 1481, 1481, 1487, 1497, 1508, 1809, 1821, 3067, 3070, 3097, 3108, 3143, 3155, 3168, 3185, 3187
Zero-point energy: 4.162 eV
Entropy at 298.15 K (vibrations below 60 cm^-1 counted as 60): 473.8 J/(mol K)
Rotational constants (GHz): 0.950, 0.789, 0.482

20
COC(=O)[C@@H](CCl)OC(C)=O
O -0.68 1.52 -0.26
H 0.39 -1.34 -3.82
H -0.47 -2.56 -2.85
H 1.37 3.10 2.37
C -0.02 0.88 0.51
C -0.82 -1.16 1.67
O 1.41 -0.37 -1.66
C 0.06 -0.64 0.55
C 0.72 2.84 1.54
Cl -0.61 -2.91 1.89
H -1.22 -1.00 -3.15
O 0.73 1.40 1.49
H -0.29 3.20 1.72
H -0.54 -0.68 2.61
H -1.86 -0.97 1.45
C -0.27 -1.50 -2.98
H 1.10 -0.93 0.71
O -0.43 -1.18 -0.66
H 1.09 3.24 0.61
C 0.35 -0.95 -1.74

COC(=O)[C@@H](CF)OC(C)=O, C6H9FO4:

Harmonic vibrations (cm^-1): 30, 65, 83, 96, 100, 110, 152, 188, 212, 239, 325, 340, 364, 434, 521, 603, 664, 708, 780, 874, 951, 972, 1022, 1039, 1073, 1088, 1153, 1156, 1186, 1218, 1245, 1271, 1292, 1330, 1399, 1416, 1436, 1480, 1481, 1488, 1497, 1508, 1510, 1808, 1820, 3068, 3070, 3072, 3106, 3137, 3145, 3155, 3185, 3188
Zero-point energy: 4.207 eV
Entropy at 298.15 K (vibrations below 60 cm^-1 counted as 60): 463.6 J/(mol K)
Rotational constants (GHz): 1.258, 0.888, 0.595

20
COC(=O)[C@@H](CF)OC(C)=O
H 1.68 -0.33 1.93
H 1.52 -2.36 -3.01
H -2.08 2.42 2.11
O 0.83 -1.49 -1.33
C -0.03 -0.58 0.65
O -0.54 0.64 1.17
F 0.30 -1.51 2.79
C 0.65 -0.33 -0.69
H -0.83 -1.30 0.50
C 1.47 -1.36 -2.61
O -2.07 0.59 -0.47
H -2.93 2.77 0.58
C 0.97 -1.11 1.65
H 1.49 -1.97 1.23
H 0.89 -0.71 -3.26
H -1.22 3.20 0.79
H 2.47 -0.94 -2.49
C -1.99 2.47 1.03
C -1.58 1.15 0.48
O 1.01 0.74 -1.08

COC(=O)[C@@H](Cc1ccccc1)OC(C)=O, C12H14O4:

Harmonic vibrations (cm^-1): 23, 34, 40, 55, 68, 86, 103, 123, 157, 168, 196, 228, 261, 339, 345, 367, 406, 410, 496, 514, 576, 604, 629, 664, 706, 711, 758, 774, 845, 856, 860, 923, 960, 965, 987, 1004, 1006, 1019, 1040, 1050, 1070, 1072, 1112, 1133, 1173, 1186, 1199, 1214, 1227, 1235, 1251, 1274, 1317, 1334, 1361, 1379, 1401, 1414, 1480, 1481, 1487, 1488, 1491, 1497, 1508, 1534, 1634, 1655, 1805, 1817, 3056, 3066, 3067, 3092, 3112, 3143, 3151, 3166, 3177, 3182, 3182, 3188, 3196, 3208
Zero-point energy: 6.606 eV
Entropy at 298.15 K (vibrations below 60 cm^-1 counted as 60): 541.8 J/(mol K)
Rotational constants (GHz): 0.798, 0.333, 0.268

30
COC(=O)[C@@H](Cc1ccccc1)OC(C)=O
C 1.16 0.28 -0.42
C 0.68 -3.30 -1.58
H -0.67 -1.68 -4.23
C -0.19 -1.83 -3.27
O -2.33 0.95 1.63
O 0.40 3.10 0.34
H -0.22 -3.98 -3.41
H 1.52 1.09 -1.05
C -1.64 -0.01 1.86
H 0.05 4.57 1.76
H -2.99 -1.03 3.13
O -0.45 -0.23 1.25
H -1.30 -1.01 3.69
C 0.17 -0.74 -2.50
C 0.32 2.04 1.15
C -0.05 0.80 0.36
O 0.56 2.07 2.33
C 1.04 -2.20 -0.81
C 0.78 4.32 0.99
C -1.95 -1.11 2.82
H -0.02 0.27 -2.86
H 0.78 5.08 0.21
H -1.76 -2.08 2.37
H -0.86 1.06 -0.32
H 0.88 -4.30 -1.22
H 1.94 0.02 0.29
C 0.06 -3.12 -2.81
C 0.80 -0.91 -1.27
H 1.52 -2.35 0.15
H 1.76 4.22 1.44